Electron affinities of radicals (calculated, gas phase, 298.15 K, from a machine-learned potential, ±0.5 kcal/mol):

radical,anion,electron affinity (kcal/mol)
CC1(N=Cn2cnnc2)CC1[S],CC1(N=Cn2cnnc2)CC1[S-],60.9